Computed tautomers (isolated molecules, 298.15 K, from a machine-learned potential, ±0.014 eV):

| tautomer A | tautomer B | ΔH (A to B) (eV) | ΔG (A to B) (eV) | B at equilibrium (%) |
| --- | --- | --- | --- | --- |
| C#CC(O)=C1CC1 | C#CC(=O)C1CC1 | -0.911 | -0.902 | >99 |
| CSC(O)=CCC#N | CSC(=O)CCC#N | -0.850 | -0.856 | >99 |
| OC=CCF | O=CCCF | -0.333 | -0.343 | >99 |